# Reaction enthalpies from bond strengths (calculated, gas phase, 298.15 K, bond dissociation enthalpies in kcal/mol, machine-learned potential, ±0.6 kcal/mol)

CP(C)NC(C(=O)O)c1cccs1 + hydrogen sulfide, S -> CP(C)NC(S)C(=O)O + thiophene, c1ccsc1
Broken: C-C in CP(C)NC(C(=O)O)c1cccs1 85.7, S-H in hydrogen sulfide, S 90.9
Formed: C-S in CP(C)NC(S)C(=O)O 54.0, C-H in thiophene, c1ccsc1 117.9
ΔH = 176.6 - 171.9 = 4.7 kcal/mol